## Isomers (computed, isolated molecules, 298.15 K)

### C9H11ClO (±0.2 kcal/mol)

isomer: ΔH relative to the lowest isomer listed (kcal/mol)
CC(=O)/C=C/C=C\C=C/CCl: 3.4
CC(=O)/C=C/C=C\C=C\CCl: 1.6
CC(=O)/C=C/C=C/C=C\CCl: 1.5
CC(=O)/C=C/C=C/C=C/CCl: 0.0

### C6H10N4O5S2 (±0.7 kcal/mol)

CS(=O)(=O)[C@H](C/C=N/O)Oc1nnsc1NO: 70.9
CS(=O)(=O)[C@H]1OC[C@@](O)([C@@H](O)n2cnnn2)S1: 4.0
CNS(=O)(=O)c1nc(S(C)(=O)=O)n(CC=O)n1: 0.0

### C9H15BN2O5 (±0.3 kcal/mol)

COC(=O)[C@H]1[C@@H](NC(=O)C2CCC2)[N@@]1B(O)O: 7.1
COC(=O)[C@H]1[C@H](NC(=O)C2CCC2)[N@]1B(O)O: 5.6
COC(=O)[C@H]1[C@H](NC(=O)C2CCC2)[N@@]1B(O)O: 5.5
COC(=O)[C@H]1[C@@H](NC(=O)C2CCC2)[N@]1B(O)O: 0.0

### C7H10N2O3 (±0.2 kcal/mol)

NC(=O)[C@@H]1CC[C@H](C(N)=O)C1=O: 0.5
NC(=O)[C@H]1CC[C@H](C(N)=O)C1=O: 0.0

### C7H17N2OP (±0.5 kcal/mol)

CP(C)[C@]1(NN)CCCOC1: 65.5
CO/C(CP(C)C)=N/CCN: 46.3
CN(C)COC(=N)CP(C)C: 45.5
CN(C)CN(C=O)CP(C)C: 41.2
CP(C)OC[C@H]1CCNCN1: 33.7
CN(C)CNC(=O)CP(C)C: 30.9
CN(CP(C)C)C(=O)CCN: 30.3
CC(=O)NC[C@H](CN)P(C)C: 22.4
CC[C@H](N)C(=O)NCP(C)C: 20.6
CP(C)NC(=O)NC(C)(C)C: 0.0

### C10H11FS (±0.5 kcal/mol)

FC/C=C(\c1cccs1)C1CC1: 29.1
FC/C(=C/c1cccs1)C1CC1: 29.0
CS[C@H]1C[C@H]1c1ccc(F)cc1: 12.8
Fc1ccc([C@H]2CC[C@@H]2S)cc1: 7.7
CCCC(=S)c1ccc(F)cc1: 0.0